## Calculated bond strengths (gas phase, 298.15 K, some bonds left out, from a machine-learned potential, ±2 kJ/mol)

### CC(C)CC(=O)OCc1ccccc1

{"bond": "C-O", "radicals_formed": "CC(C)CC([O])=O + [CH2]c1ccccc1", "bond_dissociation_enthalpy_kj_per_mol": 321}
{"bond": "C-C", "radicals_formed": "C[CH]C + [CH2]C(=O)OCc1ccccc1", "bond_dissociation_enthalpy_kj_per_mol": 357}
{"bond": "C-H", "radicals_formed": "CC(C)CC(=O)O[CH]c1ccccc1 + [H]", "bond_dissociation_enthalpy_kj_per_mol": 363}
{"bond": "C-C", "radicals_formed": "[CH3] + C[CH]CC(=O)OCc1ccccc1", "bond_dissociation_enthalpy_kj_per_mol": 373}
{"bond": "C-C", "radicals_formed": "[CH2]C(C)C + O=[C]OCc1ccccc1", "bond_dissociation_enthalpy_kj_per_mol": 394}
{"bond": "C-H", "radicals_formed": "CC(C)[CH]C(=O)OCc1ccccc1 + [H]", "bond_dissociation_enthalpy_kj_per_mol": 399}
{"bond": "C-H", "radicals_formed": "C[C](C)CC(=O)OCc1ccccc1 + [H]", "bond_dissociation_enthalpy_kj_per_mol": 405}
{"bond": "C-O", "radicals_formed": "CC(C)C[C]=O + [O]Cc1ccccc1", "bond_dissociation_enthalpy_kj_per_mol": 420}
{"bond": "C-C", "radicals_formed": "[CH2]OC(=O)CC(C)C + [c]1ccccc1", "bond_dissociation_enthalpy_kj_per_mol": 427}
{"bond": "C-H", "radicals_formed": "[CH2]C(C)CC(=O)OCc1ccccc1 + [H]", "bond_dissociation_enthalpy_kj_per_mol": 428}
{"bond": "C-H", "radicals_formed": "CC(C)CC(=O)OCc1c[c]ccc1 + [H]", "bond_dissociation_enthalpy_kj_per_mol": 472}
{"bond": "C-H", "radicals_formed": "CC(C)CC(=O)OCc1cc[c]cc1 + [H]", "bond_dissociation_enthalpy_kj_per_mol": 472}
{"bond": "C-H", "radicals_formed": "CC(C)CC(=O)OCc1[c]cccc1 + [H]", "bond_dissociation_enthalpy_kj_per_mol": 473}

### CC(C)COC(=O)CC(=O)OO

{"bond": "O-O", "radicals_formed": "CC(C)COC(=O)CC([O])=O + [OH]", "bond_dissociation_enthalpy_kj_per_mol": 193}
{"bond": "C-O", "radicals_formed": "CC(C)COC(=O)C[C]=O + [O]O", "bond_dissociation_enthalpy_kj_per_mol": 342}
{"bond": "C-C", "radicals_formed": "CC(C)CO[C]=O + [CH2]C(=O)OO", "bond_dissociation_enthalpy_kj_per_mol": 363}
{"bond": "C-C", "radicals_formed": "[CH3] + C[CH]COC(=O)CC(=O)OO", "bond_dissociation_enthalpy_kj_per_mol": 374}
{"bond": "C-C", "radicals_formed": "C[CH]C + [CH2]OC(=O)CC(=O)OO", "bond_dissociation_enthalpy_kj_per_mol": 376}
{"bond": "C-O", "radicals_formed": "[CH2]C(C)C + [O]C(=O)CC(=O)OO", "bond_dissociation_enthalpy_kj_per_mol": 390}
{"bond": "C-H", "radicals_formed": "C[C](C)COC(=O)CC(=O)OO + [H]", "bond_dissociation_enthalpy_kj_per_mol": 405}
{"bond": "C-H", "radicals_formed": "CC(C)COC(=O)[CH]C(=O)OO + [H]", "bond_dissociation_enthalpy_kj_per_mol": 406}
{"bond": "O-H", "radicals_formed": "CC(C)COC(=O)CC(=O)O[O] + [H]", "bond_dissociation_enthalpy_kj_per_mol": 408}
{"bond": "C-H", "radicals_formed": "CC(C)[CH]OC(=O)CC(=O)OO + [H]", "bond_dissociation_enthalpy_kj_per_mol": 415}
{"bond": "C-O", "radicals_formed": "CC(C)C[O] + O=[C]CC(=O)OO", "bond_dissociation_enthalpy_kj_per_mol": 424}
{"bond": "C-H", "radicals_formed": "[CH2]C(C)COC(=O)CC(=O)OO + [H]", "bond_dissociation_enthalpy_kj_per_mol": 426}

### CC(C)COC(=O)CC(F)(F)F

{"bond": "C-C", "radicals_formed": "C[CH]C + [CH2]OC(=O)CC(F)(F)F", "bond_dissociation_enthalpy_kj_per_mol": 373}
{"bond": "C-C", "radicals_formed": "[CH3] + C[CH]COC(=O)CC(F)(F)F", "bond_dissociation_enthalpy_kj_per_mol": 373}
{"bond": "C-C", "radicals_formed": "CC(C)CO[C]=O + [CH2]C(F)(F)F", "bond_dissociation_enthalpy_kj_per_mol": 386}
{"bond": "C-O", "radicals_formed": "[CH2]C(C)C + [O]C(=O)CC(F)(F)F", "bond_dissociation_enthalpy_kj_per_mol": 387}
{"bond": "C-C", "radicals_formed": "[CH2]C(=O)OCC(C)C + F[C](F)F", "bond_dissociation_enthalpy_kj_per_mol": 392}
{"bond": "C-H", "radicals_formed": "C[C](C)COC(=O)CC(F)(F)F + [H]", "bond_dissociation_enthalpy_kj_per_mol": 406}
{"bond": "C-H", "radicals_formed": "CC(C)[CH]OC(=O)CC(F)(F)F + [H]", "bond_dissociation_enthalpy_kj_per_mol": 414}
{"bond": "C-H", "radicals_formed": "CC(C)COC(=O)[CH]C(F)(F)F + [H]", "bond_dissociation_enthalpy_kj_per_mol": 419}
{"bond": "C-O", "radicals_formed": "CC(C)C[O] + O=[C]CC(F)(F)F", "bond_dissociation_enthalpy_kj_per_mol": 420}
{"bond": "C-H", "radicals_formed": "[CH2]C(C)COC(=O)CC(F)(F)F + [H]", "bond_dissociation_enthalpy_kj_per_mol": 427}
{"bond": "C-F", "radicals_formed": "CC(C)COC(=O)C[C](F)F + [F]", "bond_dissociation_enthalpy_kj_per_mol": 529}